Computed geometry of CP(C)C(=S)CCC(=O)O, C6H11O2PS (gas phase, Å, at the energy minimum)

Rotational constants (GHz): 1.531, 0.631, 0.548

21
CP(C)C(=S)CCC(=O)O C6H11O2PS
H 1.1592 -3.2001 1.2612
H 0.6848 1.0632 -1.2078
H 0.5019 3.2307 0.0180
H 2.0949 1.3789 -0.2176
H 0.4214 -3.8905 -0.1915
O -1.7737 1.2392 -0.1474
H -1.2130 -1.1499 -1.2316
C -0.2880 -1.3991 -1.7485
H -0.4091 -2.3356 -2.2924
C -1.1912 2.0738 0.4967
C 0.8960 -0.1951 0.5151
H -2.7715 2.7656 1.2052
H 0.6139 2.3868 1.5522
C 0.4764 -3.0030 0.4387
H -0.0622 -0.6208 -2.4737
O -1.8290 2.9604 1.2826
P 1.1143 -1.6308 -0.5791
C 0.2973 2.2818 0.5168
S 0.7580 -0.3294 2.1339
C 1.0276 1.1481 -0.1767
H -0.5080 -2.7742 0.8460